Deprotonation enthalpies (computed, gas phase, 298.15 K, ±0.02 eV):

C#CC1CC(=O)N(N)C1

{"ion_formed": "C#CC1[CH-]C(=O)N(N)C1", "atom": "C", "deprotonation_enthalpy_ev": 15.861}
{"ion_formed": "C#CC1CC(=O)N([NH-])C1", "atom": "N", "deprotonation_enthalpy_ev": 16.092}
{"ion_formed": "[C-]#CC1CC(=O)N(N)C1", "atom": "C", "deprotonation_enthalpy_ev": 16.094}

CC(=O)OCNC(=O)C(C)N(C)C

{"ion_formed": "CC(=O)OC[N-]C(=O)C(C)N(C)C", "atom": "N", "deprotonation_enthalpy_ev": 15.382}
{"ion_formed": "[CH2-]C(=O)OCNC(=O)C(C)N(C)C", "atom": "C", "deprotonation_enthalpy_ev": 15.744}
{"ion_formed": "CC(=O)OCNC(=O)[C-](C)N(C)C", "atom": "C", "deprotonation_enthalpy_ev": 15.989}